# Electron affinities of radicals (calculated, gas phase, 298.15 K, ±0.02 eV)

radical: anion, electron affinity (eV)
COC1C[CH]C(=O)N1: COC1C[CH-]C(=O)N1, 1.535
O=C1OCC[C]1[SiH3]: O=C1OCC[C-]1[SiH3], 2.251
COC1CCC(=O)[N]1: COC1CCC(=O)[N-]1, 2.949